Reaction thermochemistry, computed (isolated molecules, 298.15 K, machine-learned potential, ±0.6 kcal/mol)

reaction	reaction enthalpy (kcal/mol)
Cc1nc(CO)no1 + chlorine (ClCl) = OCc1noc(CCl)n1 + hydrogen chloride (Cl)	-21.9
Cc1nc(CO)no1 + chlorine (ClCl) = Cc1nc(C(O)Cl)no1 + hydrogen chloride (Cl)	-31.1
CNC1CCOC1 + chlorine (ClCl) = ClCNC1CCOC1 + hydrogen chloride (Cl)	-33.4
CNC1CCOC1 + chlorine (ClCl) = CNC1CCOC1Cl + hydrogen chloride (Cl)	-36.4